## Computed enthalpies of isomers (isolated molecules, 298.15 K)

### C8H14ClNOS (±0.01 eV)

isomer	relative enthalpy (eV)
O/N=C/[C@]1(Cl)CCCCSCC1	0.000
O/N=C\[C@]1(Cl)CCCCSCC1	0.140

### C5H6F3NO3S (±0.01 eV)

isomer	relative enthalpy (eV)
C[S@](=O)C[C@](O)(C#N)OC(F)(F)F	0.000
C[S@](=O)C[C@@](O)(C#N)OC(F)(F)F	0.025

### C14H21N5O2S (±0.04 eV)

isomer	relative enthalpy (eV)
N[C@H](C(=O)N1CC[C@@H]2CSCC[C@H]2C1)c1c[nH]c(/C=N\O)n1	0.000
CC(=O)N[C@]12C[C@@H](OCc3ccnnc3)CS[C@@H]1C[C@H](N)N2	0.180
C=C(c1cc(SC)nnn1)N(CO)[C@H]1CC[C@H](C(=O)CC)N1	2.106

### C12H14ClN (±0.03 eV)

isomer	relative enthalpy (eV)
C=C[C@H](Cl)N/C=C\c1ccc(C)cc1	0.000
C=C[C@H](N/C=C\Cl)c1ccc(C)cc1	0.211
C/N=C(\CC1CC1)c1ccc(Cl)cc1	0.436

### C16H22N6O2 (±0.04 eV)

isomer	relative enthalpy (eV)
O=C(Nc1ncc[nH]1)[C@H](CC1NCCN1)[C@H]1CCCc2ocnc21	0.000
NC(=O)c1ccc(N[C@](N)(O[C@H]2CCCNC2)c2cc[nH]c2)nc1	0.043
O=C(CC[C@H]1C[C@@H]2CCN[C@@H]2O1)c1c[nH]cc1NCc1c[nH]nn1	1.513
CN(C)[C@H]1CCO[C@H]2Cc3nc(OCn4ccnc4)nnc3C[C@H]12	2.095
C[C@H](c1cncnn1)c1cncnc1CN[C@@H](CO)[C@H]1CCCO1	2.364
NC(=O)c1cc(CCC[C@H]2CCCNC2)nnc1Cc1cnon1	2.770

### C8H11NO (±0.009 eV)

isomer	relative enthalpy (eV)
CO[C@H]1CCC=C[C@@H]1C#N	0.000
CO[C@H]1CCC=C[C@H]1C#N	0.044